Calculated conformers (isolated molecules, atoms numbered as in the SMILES, hydrogens last, machine-learned potential, ±0.4 kJ/mol):

COC(=O)[C@@]1(N)CCCNC[C@@H]1N:

conformer  shape                                                                      energy above the lowest (kJ/mol)
1          C1-O2-C3-O4 1°; O2-C3-C5-N6 -39°; C3-C5-N6-H17 49°; C11-C12-N13-H29 36°    0.00
2          C1-O2-C3-O4 1°; O2-C3-C5-N6 173°; C3-C5-N6-H17 75°; C11-C12-N13-H29 -50°   1.05
3          C1-O2-C3-O4 1°; O2-C3-C5-N6 172°; C3-C5-N6-H17 78°; C11-C12-N13-H29 66°    2.32
4          C1-O2-C3-O4 1°; O2-C3-C5-N6 -37°; C3-C5-N6-H17 -68°; C11-C12-N13-H29 154°  3.65
5          C1-O2-C3-O4 -1°; O2-C3-C5-N6 -53°; C3-C5-N6-H17 52°; C11-C12-N13-H29 47°   6.33

COC(=O)[C@@]1(N)CCCNC[C@H]1N:

conformer  shape                                                                                                      energy above the lowest (kJ/mol)
1          C1-O2-C3-O4 1°; O2-C3-C5-N6 -36°; C3-C5-N6-H17 47°; C11-C12-N13-H29 -67°; hydrogen bond N13-H···O4 2.29 Å  0.00
2          C1-O2-C3-O4 -6°; O2-C3-C5-N6 55°; C3-C5-N6-H17 73°; C11-C12-N13-H29 15°; hydrogen bond N13-H···N10 2.16 Å  1.56
3          C1-O2-C3-O4 1°; O2-C3-C5-N6 71°; C3-C5-N6-H17 65°; C11-C12-N13-H29 -163°                                   6.98
4          C1-O2-C3-O4 0°; O2-C3-C5-N6 -55°; C3-C5-N6-H17 49°; C11-C12-N13-H29 -68°                                   7.46
5          C1-O2-C3-O4 0°; O2-C3-C5-N6 174°; C3-C5-N6-H17 43°; C11-C12-N13-H29 -179°                                  9.74

COC(=O)[C@@]1(N)CN[C@@H]2CCC[C@@H]21:

conformer  shape                                                 energy above the lowest (kJ/mol)
1          C1-O2-C3-O4 1°; O2-C3-C5-N6 -176°; C3-C5-N6-H17 56°   0.00
2          C1-O2-C3-O4 1°; O2-C3-C5-N6 -175°; C3-C5-N6-H17 -57°  4.33
3          C1-O2-C3-O4 -2°; O2-C3-C5-N6 -43°; C3-C5-N6-H17 166°  5.46
4          C1-O2-C3-O4 0°; O2-C3-C5-N6 166°; C3-C5-N6-H17 41°    5.56
5          C1-O2-C3-O4 0°; O2-C3-C5-N6 -6°; C3-C5-N6-H17 -62°    7.59

COC(=O)[C@@]1(N)CN[C@H]2CCC[C@H]21:

conformer  shape                                               energy above the lowest (kJ/mol)
1          C1-O2-C3-O4 -1°; O2-C3-C5-N6 59°; C3-C5-N6-H17 57°  0.00
2          C1-O2-C3-O4 0°; O2-C3-C5-N6 63°; C3-C5-N6-H17 -59°  3.75
3          C1-O2-C3-O4 -2°; O2-C3-C5-N6 28°; C3-C5-N6-H17 62°  5.92
4          C1-O2-C3-O4 1°; O2-C3-C5-N6 51°; C3-C5-N6-H17 -62°  9.58
5          C1-O2-C3-O4 -2°; O2-C3-C5-N6 36°; C3-C5-N6-H17 65°  9.71

COC(=O)[C@@]1(N)CO[C@@]1(C#Cc1ccccn1)C(C)C:

conformer  shape                                                                     energy above the lowest (kJ/mol)
1          C1-O2-C3-O4 3°; O2-C3-C5-N6 -148°; C3-C5-N6-H24 -37°; O8-C9-C18-C19 177°  0.00
2          C1-O2-C3-O4 2°; O2-C3-C5-N6 -146°; C3-C5-N6-H24 -39°; O8-C9-C18-C19 -58°  1.78
3          C1-O2-C3-O4 0°; O2-C3-C5-N6 39°; C3-C5-N6-H24 -168°; O8-C9-C18-C19 -57°   2.10
4          C1-O2-C3-O4 -1°; O2-C3-C5-N6 40°; C3-C5-N6-H24 -168°; O8-C9-C18-C19 -57°  2.68
5          C1-O2-C3-O4 0°; O2-C3-C5-N6 40°; C3-C5-N6-H24 -48°; O8-C9-C18-C19 -57°    3.01

COC(=O)[C@@]1(N)N[C@@H](O)S[C@H](C)[C@@H]1C:

conformer  shape                                                                                                                                                                       energy above the lowest (kJ/mol)
1          C1-O2-C3-O4 -1°; O2-C3-C5-N6 -168°; C3-C5-N6-H18 60°; N7-C8-O9-H22 -51°; C3 on C5 equatorial; N6 on C5 axial; O9 on C8 equatorial; C12 on C11 axial; C14 on C13 equatorial  0.00
2          C1-O2-C3-O4 -2°; O2-C3-C5-N6 -170°; C3-C5-N6-H18 61°; N7-C8-O9-H22 176°; C3 on C5 equatorial; N6 on C5 axial; O9 on C8 equatorial; C12 on C11 axial; C14 on C13 equatorial  2.82
3          C1-O2-C3-O4 -1°; O2-C3-C5-N6 17°; C3-C5-N6-H18 -58°; N7-C8-O9-H22 -48°; C3 on C5 equatorial; N6 on C5 axial; O9 on C8 equatorial; C12 on C11 axial; C14 on C13 equatorial   3.13
4          C1-O2-C3-O4 0°; O2-C3-C5-N6 14°; C3-C5-N6-H18 60°; N7-C8-O9-H22 175°; C3 on C5 equatorial; N6 on C5 axial; O9 on C8 equatorial; C12 on C11 axial; C14 on C13 equatorial     6.08
5          C1-O2-C3-O4 -3°; O2-C3-C5-N6 113°; C3-C5-N6-H18 52°; N7-C8-O9-H22 149°                                                                                                      6.74